Calculated proton affinities (isolated molecules, 298.15 K, machine-learned potential, ±0.5 kcal/mol):

O=C(C=CC(O)c1ccc(Cl)cc1)B(O)O

| ion formed | atom | proton affinity (kcal/mol) |
| --- | --- | --- |
| OB(O)C(=[OH+])C=CC(O)c1ccc(Cl)cc1 | O | 209.0 |

C=CCCOCS(C)=O

| ion formed | atom | proton affinity (kcal/mol) |
| --- | --- | --- |
| C=CCCOCS(C)=[OH+] | O | 217.3 |

CCCOC(=O)COC

| ion formed | atom | proton affinity (kcal/mol) |
| --- | --- | --- |
| CCCOC(=[OH+])COC | O | 207.2 |
| CCCOC(=O)C[OH+]C | O | 200.3 |
| CCC[OH+]C(=O)COC | O | 189.9 |

CC(=O)CN(C)C(=O)CC(C)C

| ion formed | atom | proton affinity (kcal/mol) |
| --- | --- | --- |
| CC(=O)CN(C)C(=[OH+])CC(C)C | O | 221.4 |

C#CCC(=O)OC(C)Cc1ccc(OC)cc1

| ion formed | atom | proton affinity (kcal/mol) |
| --- | --- | --- |
| C#CCC(=[OH+])OC(C)Cc1ccc(OC)cc1 | O | 210.7 |
| C#CCC(=O)OC(C)Cc1ccc([OH+]C)cc1 | O | 194.5 |
| C#CCC(=O)[OH+]C(C)Cc1ccc(OC)cc1 | O | 194.5 |

CSCC(=O)C=CCOC(C)=O

| ion formed | atom | proton affinity (kcal/mol) |
| --- | --- | --- |
| CSCC(=[OH+])C=CCOC(C)=O | O | 209.9 |
| C[SH+]CC(=O)C=CCOC(C)=O | S | 206.2 |
| CSCC(=O)C=CCOC(C)=[OH+] | O | 202.8 |

CCC(=O)CCOC

| ion formed | atom | proton affinity (kcal/mol) |
| --- | --- | --- |
| CCC(=[OH+])CCOC | O | 211.5 |

N#CC(N)(CC1CO1)c1ccc(Cl)cc1

| ion formed | atom | proton affinity (kcal/mol) |
| --- | --- | --- |
| N#CC([NH3+])(CC1CO1)c1ccc(Cl)cc1 | N | 213.9 |
| [NH+]#CC(N)(CC1CO1)c1ccc(Cl)cc1 | N | 195.1 |

CCC1CCC(N(C)C)CC1OC

| ion formed | atom | proton affinity (kcal/mol) |
| --- | --- | --- |
| CCC1CCC([NH+](C)C)CC1OC | N | 235.4 |
| CCC1CCC(N(C)C)CC1[OH+]C | O | 202.5 |

CC(C)(C)C(N)C(=O)NCC(F)(F)F

| ion formed | atom | proton affinity (kcal/mol) |
| --- | --- | --- |
| CC(C)(C)C([NH3+])C(=O)NCC(F)(F)F | N | 221.9 |
| CC(C)(C)C(N)C(=[OH+])NCC(F)(F)F | O | 217.5 |

C#CC(C)=S

| ion formed | atom | proton affinity (kcal/mol) |
| --- | --- | --- |
| C#CC(C)=[SH+] | S | 197.9 |